# Reaction enthalpies from bond strengths (calculated, isolated molecules, 298.15 K, bond dissociation enthalpies in kcal/mol, from a machine-learned potential, ±0.7 kcal/mol)

O=C(O)c1ccc(Cc2ccccc2)cn1 + CCl → CCc1ccc(C(=O)O)nc1 + Clc1ccccc1; broken C-C in O=C(O)c1ccc(Cc2ccccc2)cn1 90.6, C-Cl in CCl 83.6; formed C-C in CCc1ccc(C(=O)O)nc1 77.7, C-Cl in Clc1ccccc1 96.9; ΔH 174.2 - 174.6 = -0.4 kcal/mol